Reaction enthalpies from bond strengths (computed, isolated molecules, 298.15 K, bond dissociation enthalpies in kJ/mol, ±2 kJ/mol)

CC(C)c1ccc2cccc(S(C)(=O)=O)c2c1 + OO (hydrogen peroxide) -> CS(=O)(=O)c1cccc2ccc(O)cc12 + CC(C)O (2-propanol): ΔH -235 kJ/mol
  broken: C-C in CC(C)c1ccc2cccc(S(C)(=O)=O)c2c1 426, O-O in OO (hydrogen peroxide) 210
  formed: C-O in CS(=O)(=O)c1cccc2ccc(O)cc12 472, C-O in CC(C)O (2-propanol) 399

CC(C)C1(C(=O)O)CCC1 + CCl (chloromethane) -> C (methane) + CC(C)(Cl)C1(C(=O)O)CCC1: ΔH -31 kJ/mol
  broken: H-C in CC(C)C1(C(=O)O)CCC1 400, C-Cl in CCl (chloromethane) 350
  formed: H-C in C (methane) 438, C-Cl in CC(C)(Cl)C1(C(=O)O)CCC1 343

O=C(OCCO)c1cccc(Br)c1 + S (hydrogen sulfide) -> O=C(OCCO)c1cccc(S)c1 + Br (hydrogen bromide): ΔH -10 kJ/mol
  broken: C-Br in O=C(OCCO)c1cccc(Br)c1 342, S-H in S (hydrogen sulfide) 380
  formed: C-S in O=C(OCCO)c1cccc(S)c1 367, Br-H in Br (hydrogen bromide) 365

NCc1nc(C2CC2)c[nH]1 + N (ammonia) -> NCc1nc(N)c[nH]1 + C1CC1 (cyclopropane): ΔH 40 kJ/mol
  broken: C-C in NCc1nc(C2CC2)c[nH]1 498, N-H in N (ammonia) 449
  formed: C-N in NCc1nc(N)c[nH]1 452, C-H in C1CC1 (cyclopropane) 455